Heats of reaction, computed (isolated molecules, 298.15 K, from a machine-learned potential, ±0.6 kcal/mol)

reaction: ΔH (kcal/mol), ΔG (kcal/mol)
O=CCCC1CC1 + methane (C) -> methylcyclopropane (CC1CC1) + propanal (CCC=O): 2.8, 0.8
O=CCCC1CC1 + hydroxylamine (NO) -> ON=CCCC1CC1 + water (O): -12.4, -11.4
O=CCCC1CC1 + methylamine (CN) -> CN=CCCC1CC1 + water (O): -4.4, -3.0
O=CCCC1CC1 + hydrogen ([H][H]) -> CCCCCC=O: -35.9, -28.4
O=CCCC1CC1 + chlorine (ClCl) -> O=CCC(Cl)C1CC1 + hydrogen chloride (Cl): -30.4, -29.8
O=CCCC1CC1 + hydrogen ([H][H]) -> OCCCC1CC1: -16.1, -7.3
O=CCCC1CC1 + hydrogen ([H][H]) -> CC(C)CCC=O: -37.2, -29.4
O=CCCC1CC1 + hydrogen cyanide (C#N) -> N#CC(O)CCC1CC1: -13.0, -2.2
C=C(C)C1NC(=O)C1S + hydrogen chloride (Cl) -> CC(CCl)C1NC(=O)C1S: -12.4, -2.1
C=C(C)C1NC(=O)C1S + hydrogen chloride (Cl) -> CC(C)(Cl)C1NC(=O)C1S: -17.4, -6.7
C=C(C)C1NC(=O)C1S + bromine (BrBr) -> CC(Br)(CBr)C1NC(=O)C1S: -28.2, -16.2
C=C(C)C1NC(=O)C1S + hydrogen bromide (Br) -> CC(C)(Br)C1NC(=O)C1S: -19.1, -8.3
C=C(C)C1NC(=O)C1S + 1,3-butadiene (C=CC=C) -> CC1(C2NC(=O)C2S)CC=CCC1: -38.8, -23.8
C=C(C)C1NC(=O)C1S + water (O) -> CC(C)(O)C1NC(=O)C1S: -12.9, -2.0
C=C(C)C1NC(=O)C1S + chlorine (ClCl) -> C=C(C)C1NC(=O)C1(S)Cl + hydrogen chloride (Cl): -26.8, -26.4
C=C(C)C1NC(=O)C1S + hydrogen bromide (Br) -> CC(CBr)C1NC(=O)C1S: -15.6, -5.0